# Geometry of CCCCc1ccnnc1/N=C\c1ccc(N)cc1, C15H18N4, computed (gas phase, Å, at the energy minimum)

Rotational constants (GHz): 0.566, 0.281, 0.254

37
C15H18N4
H 1.7158 -1.0661 2.7920
N -1.4368 1.4259 2.6672
H -2.9412 -2.2280 0.4662
C 2.7691 1.4389 -1.1335
H 0.8576 -0.8879 -2.0795
H 0.0494 -1.6905 0.1544
H 4.3318 1.8738 -2.3588
C -1.2837 0.1846 2.2067
H -4.0321 -0.0823 0.3015
H 4.3878 0.0798 -0.7374
H 0.0432 -2.2553 -2.8405
C 3.4148 0.4282 -0.4171
N 3.3330 1.9627 -2.2861
C -3.3784 1.6147 1.4605
C 1.5144 1.8764 -0.6936
H -0.2928 -0.6131 -3.3859
C -0.0876 -1.2247 -2.5083
C -1.2060 -1.1196 -1.4814
C 0.9124 1.3145 0.4174
H -1.3244 -0.0752 -1.1842
N -0.2056 -0.5357 2.7272
H -0.0405 1.7014 0.7406
N -2.4889 2.1516 2.2851
C 2.8100 -0.1253 0.6981
C -1.9885 -1.8547 0.8478
C 1.5454 0.2876 1.1330
H -0.8485 -3.0186 -0.5445
H -4.2042 2.2583 1.1920
C -0.9245 -1.9688 -0.2505
C -2.1968 -0.4535 1.3403
H 3.3237 -0.9071 1.2433
H -1.6980 -2.4844 1.6905
H 1.0111 2.6708 -1.2295
H -2.1563 -1.4260 -1.9283
C 0.9848 -0.4433 2.2776
H 3.0066 2.8766 -2.5489
C -3.2762 0.3144 0.9666